Vibrations (computed, isolated molecules, harmonic)

**CC(=O)Oc1cccc(S(=O)(=O)NCCO)c1, C10H13NO5S**

Frequencies (harmonic, cm-1): 34, 42, 48, 67, 75, 87, 112, 125, 171, 208, 223, 267, 286, 292, 330, 340, 377, 419, 455, 466, 500, 504, 536, 571, 588, 598, 607, 627, 676, 701, 726, 782, 809, 874, 903, 930, 934, 951, 956, 1001, 1016, 1033, 1071, 1080, 1098, 1105, 1124, 1142, 1178, 1196, 1240, 1248, 1254, 1299, 1310, 1343, 1366, 1407, 1410, 1413, 1455, 1460, 1464, 1480, 1487, 1497, 1499, 1517, 1639, 1642, 1822, 3030, 3038, 3068, 3100, 3103, 3145, 3185, 3198, 3205, 3212, 3220, 3578, 3753
Zero-point energy: 146.3 kcal/mol
Entropy at 298.15 K (vibrations below 60 cm^-1 counted as 60): 550.4 J/(mol K)
Rotational constants (GHz): 0.600, 0.353, 0.253

**CC(=O)Oc1cccc(S(=O)(=O)NCF)c1, C9H10FNO4S**

Frequencies (harmonic, cm-1): 19, 38, 60, 63, 69, 86, 92, 138, 183, 258, 270, 273, 293, 335, 356, 403, 445, 461, 487, 535, 544, 565, 592, 611, 625, 678, 694, 727, 806, 819, 873, 914, 930, 951, 998, 1009, 1018, 1033, 1071, 1098, 1104, 1118, 1177, 1180, 1203, 1245, 1250, 1301, 1305, 1340, 1408, 1411, 1424, 1462, 1476, 1480, 1488, 1514, 1517, 1641, 1642, 1825, 3068, 3103, 3144, 3175, 3185, 3200, 3214, 3225, 3230, 3589
Zero-point energy: 120.2 kcal/mol
Entropy at 298.15 K (vibrations below 60 cm^-1 counted as 60): 533.3 J/(mol K)
Rotational constants (GHz): 0.808, 0.288, 0.272

**CC(=O)c1cccc(S(=O)(=O)NCC(F)(F)F)c1, C10H10F3NO3S**

Frequencies (harmonic, cm-1): 11, 26, 37, 54, 70, 97, 119, 153, 178, 196, 210, 232, 270, 302, 302, 354, 364, 368, 399, 420, 468, 483, 510, 537, 551, 587, 593, 608, 631, 665, 695, 699, 816, 823, 848, 858, 921, 968, 969, 981, 1014, 1018, 1049, 1102, 1108, 1132, 1162, 1182, 1186, 1196, 1212, 1290, 1298, 1320, 1322, 1344, 1398, 1406, 1421, 1449, 1478, 1482, 1485, 1488, 1513, 1625, 1644, 1752, 3046, 3081, 3117, 3148, 3168, 3198, 3208, 3212, 3218, 3630
Zero-point energy: 125.1 kcal/mol
Entropy at 298.15 K (vibrations below 60 cm^-1 counted as 60): 559.6 J/(mol K)
Rotational constants (GHz): 0.524, 0.257, 0.225